**Calculated bond dissociation enthalpy by substituent (gas phase, 298.15 K, machine-learned potential, ±2 kJ/mol)**

substituent    molecule             product                       bond dissociation enthalpy (kJ/mol)
mercapto       CC1CCN(S)CC1         CC1[CH]CN(S)CC1 + [H]         401
amino          CC1CCN(N)CC1         CC1[CH]CN(N)CC1 + [H]         420
bromo          CC1CCN(Br)CC1        CC1[CH]CN(Br)CC1 + [H]        420
methyl         CC1CCN(C)CC1         CC1[CH]CN(C)CC1 + [H]         421
phenyl         CC1CCN(c2ccccc2)CC1  CC1[CH]CN(c2ccccc2)CC1 + [H]  421
isopropyl      CC1CCN(C(C)C)CC1     CC1[CH]CN(C(C)C)CC1 + [H]     421
hydroxymethyl  CC1CCN(CO)CC1        CC1[CH]CN(CO)CC1 + [H]        422
carbamoyl      CC1CCN(C(N)=O)CC1    CC1[CH]CN(C(N)=O)CC1 + [H]    423

substituent    molecule              product                        bond dissociation enthalpy (kJ/mol)
formyl         CS(=O)(=O)CSCC=O      CS(=O)(=O)CS[CH]C=O + [H]      359
ethynyl        C#CCSCS(C)(=O)=O      C#C[CH]SCS(C)(=O)=O + [H]      361
acetamido      CC(=O)NCSCS(C)(=O)=O  CC(=O)N[CH]SCS(C)(=O)=O + [H]  377
amino          CS(=O)(=O)CSCN        CS(=O)(=O)CS[CH]N + [H]        379
hydroxy        CS(=O)(=O)CSCO        CS(=O)(=O)CS[CH]O + [H]        382
cyclopropyl    CS(=O)(=O)CSCC1CC1    CS(=O)(=O)CS[CH]C1CC1 + [H]    395
hydroxymethyl  CS(=O)(=O)CSCCO       CS(=O)(=O)CS[CH]CO + [H]       398
fluoro         CS(=O)(=O)CSCF        CS(=O)(=O)CS[CH]F + [H]        412